**Proton affinities, computed (gas phase, 298.15 K, from a machine-learned potential, ±0.02 eV)**

**CC(C)(C)C(O)CCF**

{"ion_formed": "CC(C)(C)C([OH2+])CCF", "atom": "O", "proton_affinity_ev": 8.685}

**COCOC(=O)NCO**

{"ion_formed": "COCOC(=[OH+])NCO", "atom": "O", "proton_affinity_ev": 9.057}
{"ion_formed": "COC[OH+]C(=O)NCO", "atom": "O", "proton_affinity_ev": 7.977}